Conformers (calculated, gas phase, atoms numbered as in the SMILES, hydrogens last, ±0.4 kJ/mol)

C=C(N)/C=C/[Si](C)(C)C

{"conformer": "1", "shape": "C1-C2-N3-H12 16°; C1-C2-C4-C5 173°; C4-C5-Si6-C7 1°", "energy_above_the_lowest_kj_per_mol": 0.00}
{"conformer": "2", "shape": "C1-C2-N3-H12 -17°; C1-C2-C4-C5 -174°; C4-C5-Si6-C7 -175°", "energy_above_the_lowest_kj_per_mol": 4.79}
{"conformer": "3", "shape": "C1-C2-N3-H12 -142°; C1-C2-C4-C5 33°; C4-C5-Si6-C7 -127°", "energy_above_the_lowest_kj_per_mol": 11.03}
{"conformer": "4", "shape": "C1-C2-N3-H12 -22°; C1-C2-C4-C5 -30°; C4-C5-Si6-C7 -123°", "energy_above_the_lowest_kj_per_mol": 14.37}

C=C(N)/C=C\[Si](C)(C)C

{"conformer": "1", "shape": "C1-C2-N3-H12 137°; C1-C2-C4-C5 161°; C4-C5-Si6-C7 -169°", "energy_above_the_lowest_kj_per_mol": 0.00}
{"conformer": "2", "shape": "C1-C2-N3-H12 -14°; C1-C2-C4-C5 58°; C4-C5-Si6-C7 157°", "energy_above_the_lowest_kj_per_mol": 4.08}
{"conformer": "3", "shape": "C1-C2-N3-H12 159°; C1-C2-C4-C5 59°; C4-C5-Si6-C7 -86°", "energy_above_the_lowest_kj_per_mol": 7.33}

C=C(N)/C=C/c1ccccc1

{"conformer": "1", "shape": "C1-C2-N3-H14 -14°; C1-C2-C4-C5 -171°; C4-C5-C6-C7 -168°", "energy_above_the_lowest_kj_per_mol": 0.00}
{"conformer": "2", "shape": "C1-C2-N3-H14 14°; C1-C2-C4-C5 -37°; C4-C5-C6-C7 166°", "energy_above_the_lowest_kj_per_mol": 9.58}
{"conformer": "3", "shape": "C1-C2-N3-H14 -24°; C1-C2-C4-C5 -33°; C4-C5-C6-C7 -17°", "energy_above_the_lowest_kj_per_mol": 13.90}

C=C(N)/C=C\c1ccccc1

{"conformer": "1", "shape": "C1-C2-N3-H14 -152°; C1-C2-C4-C5 -173°; C4-C5-C6-C7 -135°", "energy_above_the_lowest_kj_per_mol": 0.00}
{"conformer": "2", "shape": "C1-C2-N3-H14 20°; C1-C2-C4-C5 -159°; C4-C5-C6-C7 -136°", "energy_above_the_lowest_kj_per_mol": 1.42}
{"conformer": "3", "shape": "C1-C2-N3-H14 16°; C1-C2-C4-C5 -47°; C4-C5-C6-C7 143°", "energy_above_the_lowest_kj_per_mol": 6.23}
{"conformer": "4", "shape": "C1-C2-N3-H14 24°; C1-C2-C4-C5 65°; C4-C5-C6-C7 -148°", "energy_above_the_lowest_kj_per_mol": 7.26}

C=C(O)/C=C/CC#N

{"conformer": "1", "shape": "C1-C2-O3-H11 0°; C1-C2-C4-C5 -180°; C4-C5-C6-C7 0°", "energy_above_the_lowest_kj_per_mol": 0.00}
{"conformer": "2", "shape": "C1-C2-O3-H11 1°; C1-C2-C4-C5 -179°; C4-C5-C6-C7 -119°", "energy_above_the_lowest_kj_per_mol": 4.69}
{"conformer": "3", "shape": "C1-C2-O3-H11 -157°; C1-C2-C4-C5 -170°; C4-C5-C6-C7 1°", "energy_above_the_lowest_kj_per_mol": 10.79}
{"conformer": "4", "shape": "C1-C2-O3-H11 -156°; C1-C2-C4-C5 -169°; C4-C5-C6-C7 125°", "energy_above_the_lowest_kj_per_mol": 13.21}
{"conformer": "5", "shape": "C1-C2-O3-H11 -165°; C1-C2-C4-C5 -173°; C4-C5-C6-C7 -123°", "energy_above_the_lowest_kj_per_mol": 14.30}

C=C(O)/C=C\Cc1ccccc1

{"conformer": "1", "shape": "C1-C2-O3-H15 -2°; C1-C2-C4-C5 177°; C4-C5-C6-C7 109°; C5-C6-C7-C8 -73°", "energy_above_the_lowest_kj_per_mol": 0.00}
{"conformer": "2", "shape": "C1-C2-O3-H15 -1°; C1-C2-C4-C5 177°; C4-C5-C6-C7 107°; C5-C6-C7-C8 -64°", "energy_above_the_lowest_kj_per_mol": 0.05}
{"conformer": "3", "shape": "C1-C2-O3-H15 3°; C1-C2-C4-C5 40°; C4-C5-C6-C7 138°; C5-C6-C7-C8 -66°", "energy_above_the_lowest_kj_per_mol": 5.07}
{"conformer": "4", "shape": "C1-C2-O3-H15 -154°; C1-C2-C4-C5 -159°; C4-C5-C6-C7 -87°; C5-C6-C7-C8 -45°", "energy_above_the_lowest_kj_per_mol": 5.41}